# Conformers of CN[C@](C)(O)c1ncc2c(n1)[C@](S)(Cl)CC2 (calculated, isolated molecules, atoms numbered as in the SMILES, hydrogens last, ±0.004 eV)

conformer: shape | relative energy (eV)
1: C1-N2-C3-C4 -177°; N2-C3-O5-H24 -129°; N2-C3-C6-N7 128°; C10-C12-S13-H26 -47°; hydrogen bond O5-H···N7 1.97 Å | 0.000
2: C1-N2-C3-C4 59°; N2-C3-O5-H24 -75°; N2-C3-C6-N7 77°; C10-C12-S13-H26 -44°; hydrogen bond O5-H···N7 2.19 Å | 0.000
3: C1-N2-C3-C4 -178°; N2-C3-O5-H24 -127°; N2-C3-C6-N7 -52°; C10-C12-S13-H26 -50°; hydrogen bond O5-H···N11 1.98 Å | 0.024
4: C1-N2-C3-C4 54°; N2-C3-O5-H24 -76°; N2-C3-C6-N7 -68°; C10-C12-S13-H26 -46° | 0.061